# Enthalpies of homolysis, computed (gas phase, 298.15 K, some bonds left out, machine-learned potential, ±0.02 eV)

## C#Cc1cnccc1[N+](=O)[O-]

bond: radicals formed | enthalpy of homolysis (eV)
- C-C: [C]#C + O=[N+]([O-])c1[c]cncc1 | 5.999
- C-H: [C]#Cc1cnccc1[N+](=O)[O-] + hydrogen atom ([H]) | 5.785
- C-H: C#Cc1[c]nccc1[N+](=O)[O-] + hydrogen atom ([H]) | 4.732
- C-H: C#Cc1cn[c]cc1[N+](=O)[O-] + hydrogen atom ([H]) | 4.723
- C-H: C#Cc1cnc[c]c1[N+](=O)[O-] + hydrogen atom ([H]) | 5.036
- C-N: C#Cc1[c]ccnc1 + O=[N+][O-] | 2.919

## C=Cc1ccncc1Br

- C-C: vinyl radical ([CH]=C) + Brc1[c]ccnc1 | 5.052
- C-Br: C=Cc1[c]cncc1 + bromine atom ([Br]) | 3.510
- C-H: [CH]=Cc1ccncc1Br + hydrogen atom ([H]) | 4.814
- C-H: C=[C]c1ccncc1Br + hydrogen atom ([H]) | 4.478
- C-H: C=Cc1[c]cncc1Br + hydrogen atom ([H]) | 4.876
- C-H: C=Cc1c[c]ncc1Br + hydrogen atom ([H]) | 4.697
- C-H: C=Cc1ccn[c]c1Br + hydrogen atom ([H]) | 4.704

## C=Cc1ccncc1C

- C-C: vinyl radical ([CH]=C) + Cc1[c]ccnc1 | 4.971
- C-C: C=Cc1[c]cncc1 + methyl radical ([CH3]) | 4.464
- C-H: [CH]=Cc1ccncc1C + hydrogen atom ([H]) | 4.819
- C-H: C=[C]c1ccncc1C + hydrogen atom ([H]) | 4.426
- C-H: C=Cc1[c]cncc1C + hydrogen atom ([H]) | 4.876
- C-H: C=Cc1c[c]ncc1C + hydrogen atom ([H]) | 4.666
- C-H: C=Cc1ccn[c]c1C + hydrogen atom ([H]) | 4.646
- C-H: [CH2]c1cnccc1C=C + hydrogen atom ([H]) | 3.900

## C=Cc1ccncc1C#N

- C-C: vinyl radical ([CH]=C) + N#Cc1[c]ccnc1 | 5.110
- C-C: C=Cc1[c]cncc1 + [C]#N | 5.758
- C-H: [CH]=Cc1ccncc1C#N + hydrogen atom ([H]) | 4.847
- C-H: C=[C]c1ccncc1C#N + hydrogen atom ([H]) | 4.481
- C-H: C=Cc1[c]cncc1C#N + hydrogen atom ([H]) | 4.910
- C-H: C=Cc1c[c]ncc1C#N + hydrogen atom ([H]) | 4.695
- C-H: C=Cc1ccn[c]c1C#N + hydrogen atom ([H]) | 4.711

## C=Cc1ccncc1C(=O)OC

- C-C: vinyl radical ([CH]=C) + COC(=O)c1[c]ccnc1 | 4.949
- C-C: C=Cc1[c]cncc1 + CO[C]=O | 4.531
- C-O: C=Cc1ccncc1[C]=O + methoxy radical (C[O]) | 4.287
- C-O: C=Cc1ccncc1C([O])=O + methyl radical ([CH3]) | 3.790
- C-H: [CH]=Cc1ccncc1C(=O)OC + hydrogen atom ([H]) | 4.805
- C-H: C=[C]c1ccncc1C(=O)OC + hydrogen atom ([H]) | 4.452
- C-H: C=Cc1[c]cncc1C(=O)OC + hydrogen atom ([H]) | 4.898
- C-H: C=Cc1c[c]ncc1C(=O)OC + hydrogen atom ([H]) | 4.670
- C-H: C=Cc1ccn[c]c1C(=O)OC + hydrogen atom ([H]) | 4.675

## C=Cc1ccncc1C(C)(C)C

- C-C: vinyl radical ([CH]=C) + CC(C)(C)c1[c]ccnc1 | 4.733
- C-C: C=Cc1[c]cncc1 + tert-butyl radical (C[C](C)C) | 4.055
- C-C: C=Cc1ccncc1[C](C)C + methyl radical ([CH3]) | 3.239
- C-H: [CH]=Cc1ccncc1C(C)(C)C + hydrogen atom ([H]) | 4.857
- C-H: C=[C]c1ccncc1C(C)(C)C + hydrogen atom ([H]) | 4.338
- C-H: C=Cc1[c]cncc1C(C)(C)C + hydrogen atom ([H]) | 4.873
- C-H: C=Cc1c[c]ncc1C(C)(C)C + hydrogen atom ([H]) | 4.661
- C-H: C=Cc1ccn[c]c1C(C)(C)C + hydrogen atom ([H]) | 4.545
- C-H: [CH2]C(C)(C)c1cnccc1C=C + hydrogen atom ([H]) | 4.426

## C=Cc1ccncc1C(F)(F)F

- C-C: vinyl radical ([CH]=C) + FC(F)(F)c1[c]ccnc1 | 5.012
- C-C: C=Cc1[c]cncc1 + F[C](F)F | 4.679
- C-F: C=Cc1ccncc1[C](F)F + fluorine atom ([F]) | 5.186
- C-H: [CH]=Cc1ccncc1C(F)(F)F + hydrogen atom ([H]) | 4.821
- C-H: C=[C]c1ccncc1C(F)(F)F + hydrogen atom ([H]) | 4.461
- C-H: C=Cc1[c]cncc1C(F)(F)F + hydrogen atom ([H]) | 4.905
- C-H: C=Cc1c[c]ncc1C(F)(F)F + hydrogen atom ([H]) | 4.678
- C-H: C=Cc1ccn[c]c1C(F)(F)F + hydrogen atom ([H]) | 4.692

## C=Cc1ccncc1C(N)=O

- C-C: vinyl radical ([CH]=C) + NC(=O)c1[c]ccnc1 | 4.869
- C-C: C=Cc1[c]cncc1 + N[C]=O | 4.255
- C-N: C=Cc1ccncc1[C]=O + amino radical ([NH2]) | 4.214
- C-H: [CH]=Cc1ccncc1C(N)=O + hydrogen atom ([H]) | 4.793
- C-H: C=[C]c1ccncc1C(N)=O + hydrogen atom ([H]) | 4.452
- C-H: C=Cc1[c]cncc1C(N)=O + hydrogen atom ([H]) | 4.886
- C-H: C=Cc1c[c]ncc1C(N)=O + hydrogen atom ([H]) | 4.676
- C-H: C=Cc1ccn[c]c1C(N)=O + hydrogen atom ([H]) | 4.553
- N-H: C=Cc1ccncc1C([NH])=O + hydrogen atom ([H]) | 4.824